# Tautomeric equilibria, calculated (isolated molecules, 298.15 K, machine-learned potential, ±1.5 kJ/mol)

| tautomer A | tautomer B | ΔH (A to B) (kJ/mol) | ΔG (A to B) (kJ/mol) | B at equilibrium (%) |
| --- | --- | --- | --- | --- |
| C=CCCC=C(O)OC | C=CCCCC(=O)OC | -108.7 | -106.3 | >99 |
| C=CCCCOC(=C)O | C=CCCCOC(C)=O | -108.4 | -109.7 | >99 |
| C=CCCC=[N+]([O-])O | C=CCCC[N+](=O)[O-] | -50.3 | -49.0 | >99 |
| C=C(O)CCBr | CC(=O)CCBr | -48.4 | -53.0 | >99 |
| CC(O)=CCBr | CC(=O)CCBr | -37.0 | -41.1 | >99 |
| CC(O)=CCC=O | CC(=O)CCC=O | -41.4 | -45.1 | >99 |
| CC(O)=CC=CO | CC(=O)CCC=O | -72.5 | -73.0 | >99 |
| C=C(O)CCC=O | CC(=O)CCC=O | -54.5 | -55.2 | >99 |
| C=C(O)CC=CO | CC(=O)CCC=O | -85.1 | -89.0 | >99 |
| C=C(O)CCCBr | CC(=O)CCCBr | -49.9 | -52.4 | >99 |
| CC(O)=CCCBr | CC(=O)CCCBr | -45.2 | -47.0 | >99 |
| CC(O)=CCCC#N | CC(=O)CCCC#N | -48.3 | -50.2 | >99 |
| C=C(O)CCCC#N | CC(=O)CCCC#N | -50.0 | -52.7 | >99 |
| CC(O)=CCCC(=N)O | CC(=O)CCCC(N)=O | -98.8 | -100.1 | >99 |
| C=C(O)CCC=C(N)O | CC(=O)CCCC(N)=O | -148.1 | -149.2 | >99 |
| C=C(O)CCCC(=N)O | CC(=O)CCCC(N)=O | -99.4 | -100.5 | >99 |
| CC(O)=CCC=C(N)O | CC(=O)CCCC(N)=O | -140.0 | -140.7 | >99 |
| CC(O)=CCCC1CC1 | CC(=O)CCCC1CC1 | -39.3 | -43.5 | >99 |
| C=C(O)CCCC1CC1 | CC(=O)CCCC1CC1 | -49.8 | -52.2 | >99 |
| CC(O)=CCCCC(=O)O | CC(=O)CCCCC(=O)O | -35.8 | -37.3 | >99 |
| C=C(O)CCCC=C(O)O | CC(=O)CCCCC(=O)O | -148.0 | -150.2 | >99 |
| C=C(O)CCCCC(=O)O | CC(=O)CCCCC(=O)O | -55.0 | -54.7 | >99 |
| CC(=O)CCCC=C(O)O | CC(=O)CCCCC(=O)O | -97.2 | -98.8 | >99 |
| CC(O)=CCCCCl | CC(=O)CCCCCl | -33.7 | -37.0 | >99 |
| C=C(O)CCCCCl | CC(=O)CCCCCl | -47.5 | -50.4 | >99 |
| CC(O)=CCCCO | CC(=O)CCCCO | -47.0 | -48.7 | >99 |
| C=C(O)CCCCO | CC(=O)CCCCO | -60.0 | -62.9 | >99 |